Enthalpies of isomers, computed (gas phase, 298.15 K)

**C5H8O2 (±0.007 eV)**

isomer	ΔH relative to the lowest isomer listed (eV)
CC(=O)/C=C(/C)O	0.000
CC(=O)/C=C(\C)O	0.446

**C16H21N3O3S (±0.014 eV)**

isomer	ΔH relative to the lowest isomer listed (eV)
CC#C[C@H]1CC[C@@H](OC)CS[C@H]1/C=C(/C(=O)O)c1cnnn1C	0.000
CC#C[C@H]1CC[C@H](OC)CS[C@H]1/C=C(/C(=O)O)c1cnnn1C	0.029
CC#C[C@H]1CC[C@H](OC)CS[C@H]1/C=C(\C(=O)O)c1cnnn1C	0.093
CC#C[C@H]1CC[C@H](OC)CS[C@@H]1/C=C(\C(=O)O)c1cnnn1C	0.146

**C12H19NO2S (±0.011 eV)**

isomer	ΔH relative to the lowest isomer listed (eV)
O=C([C@H]1CCOCS1)[C@H]1CN[C@H]2CCC[C@H]21	0.000
O=C([C@H]1CCOCS1)[C@H]1CN[C@@H]2CCC[C@H]21	0.346
O=C([C@H]1CCOCS1)[C@H]1CN[C@H]2CCC[C@@H]21	0.347
O=C([C@H]1CCOCS1)[C@@H]1CN[C@H]2CCC[C@H]12	0.402

**C5H10N2O3 (±0.02 eV)**

isomer	ΔH relative to the lowest isomer listed (eV)
CC(=O)NCC(=O)OCN	0.000
CN(CC(N)=O)C(=O)CO	0.139
CO[C@H](N)C(=O)NCC=O	1.151
C=CC[C@](N)(O)C[N+](=O)[O-]	3.769
CN(C)C/C=C/O[N+](=O)[O-]	5.883

**C5H4F3NO3 (±0.02 eV)**

isomer	ΔH relative to the lowest isomer listed (eV)
O=C(O)/C=N/C(=O)CC(F)(F)F	0.000
C#C[C@H](NOC(F)(F)F)C(=O)O	2.931

**C11H12N2O5S2 (±0.013 eV)**

isomer	ΔH relative to the lowest isomer listed (eV)
Cc1cncc(/C(C=O)=N\O)c1S(=O)(=O)[C@H]1COCS1	0.000
Cc1cncc(/C(C=O)=N/O)c1S(=O)(=O)[C@H]1COCS1	0.117